Molecules relaxed and distorted, calculated positions (Å). Atoms in the order of the SMILES, hydrogens last

O=[N+]([O-])C[C@H](O)Cc1ccccc1

Relaxed:
atom  x (Å)   y (Å)   z (Å)
O1    -0.399  -2.939  -0.881
N2    -0.711  -2.055  -1.658
O3    -0.401  -2.030  -2.846
C4    -1.528  -0.915  -1.140
C5    -0.956  0.431   -1.577
O6    -1.146  0.668   -2.953
C7    0.506   0.617   -1.161
C8    0.687   0.574   0.332
C9    1.231   -0.543  0.965
C10   1.352   -0.586  2.350
C11   0.925   0.487   3.122
C12   0.381   1.608   2.501
C13   0.265   1.649   1.117
H14   -2.524  -1.050  -1.558
H15   -1.540  -1.023  -0.061
H16   -1.558  1.179   -1.059
H17   -0.792  -0.096  -3.421
H18   0.821   1.582   -1.557
H19   1.123   -0.145  -1.644
H20   1.563   -1.384  0.370
H21   1.778   -1.460  2.823
H22   1.018   0.454   4.198
H23   0.054   2.450   3.094
H24   -0.149  2.528   0.640

41.4 kJ/mol higher:
atom  x (Å)   y (Å)   z (Å)
O1    -0.407  -2.950  -0.877
N2    -0.667  -2.071  -1.679
O3    -0.415  -2.029  -2.839
C4    -1.549  -0.890  -1.128
C5    -0.918  0.438   -1.585
O6    -1.171  0.687   -2.966
C7    0.498   0.635   -1.156
C8    0.666   0.553   0.318
C9    1.243   -0.547  0.916
C10   1.346   -0.597  2.350
C11   0.933   0.507   3.113
C12   0.385   1.619   2.511
C13   0.271   1.609   1.110
H14   -2.530  -1.069  -1.554
H15   -1.554  -0.991  -0.088
H16   -1.550  1.178   -1.056
H17   -0.797  -0.105  -3.441
H18   0.811   1.612   -1.557
H19   1.139   -0.146  -1.612
H20   1.569   -1.420  0.392
H21   1.750   -1.472  2.852
H22   1.034   0.430   4.161
H23   0.024   2.433   3.112
H24   -0.144  2.513   0.678

O=[N+]([O-])/C=C\C=C/S

Relaxed:
atom  x (Å)   y (Å)   z (Å)
O1    0.055   -2.603  -0.199
N2    -0.134  -2.177  -1.332
O3    -0.233  -2.878  -2.332
C4    -0.254  -0.752  -1.555
C5    -0.136  0.197   -0.613
C6    0.130   0.082   0.799
C7    0.230   1.159   1.603
S8    0.043   2.815   1.076
H9    -0.446  -0.538  -2.592
H10   -0.256  1.201   -1.004
H11   0.256   -0.896  1.230
H12   0.437   1.025   2.654
H13   0.307   3.364   2.263

826.5 kJ/mol higher:
atom  x (Å)   y (Å)   z (Å)
O1    0.120   -2.500  -0.170
N2    -0.086  -2.270  -1.403
O3    -0.177  -2.817  -2.386
C4    -0.207  -0.592  -1.635
C5    -0.139  0.224   -0.658
C6    -0.053  -0.016  0.770
C7    0.231   1.173   1.739
S8    0.003   2.861   1.069
H9    -0.445  -0.475  -2.404
H10   -0.332  0.954   -0.943
H11   0.507   -0.922  1.323
H12   0.423   1.123   2.602
H13   0.259   3.329   2.247